**Acidities, calculated (gas phase, 298.15 K, ±0.02 eV)**

**CC(C)(C)CC(=O)CCO**

ion formed: atom | deprotonation enthalpy (eV)
CC(C)(C)[CH-]C(=O)CCO: C | 15.304
CC(C)(C)CC(=O)[CH-]CO: C | 15.419
CC(C)(C)CC(=O)CC[O-]: O | 15.846

**CC(=O)Oc1cscn1**

[CH2-]C(=O)Oc1cscn1: C | 15.609

**C[Si](C)(C)C(c1ccccc1)[N+](=O)[O-]**

C[Si](C)(C)[C-](c1ccccc1)[N+](=O)[O-]: C | 14.706